Bond dissociation enthalpies, calculated (isolated molecules, 298.15 K, some bonds left out, ±0.5 kcal/mol):

COC(=O)COC(=O)C(O)S(C)(=O)=O:

bond	radicals formed	bond dissociation enthalpy (kcal/mol)
C-H	[CH2]S(=O)(=O)C(O)C(=O)OCC(=O)OC + [H]	104.8
C-O	COC(=O)C[O] + CS(=O)(=O)C(O)[C]=O	104.4
C-O	C[O] + CS(=O)(=O)C(O)C(=O)OC[C]=O	101.0
C-H	[CH2]OC(=O)COC(=O)C(O)S(C)(=O)=O + [H]	100.2
C-H	COC(=O)[CH]OC(=O)C(O)S(C)(=O)=O + [H]	95.7
C-O	COC(=O)COC(=O)[CH]S(C)(=O)=O + [OH]	93.2
C-C	CO[C]=O + [CH2]OC(=O)C(O)S(C)(=O)=O	91.9
C-O	[CH3] + CS(=O)(=O)C(O)C(=O)OCC([O])=O	90.8
C-O	[CH2]C(=O)OC + CS(=O)(=O)C(O)C([O])=O	87.9
C-H	COC(=O)COC(=O)[C](O)S(C)(=O)=O + [H]	87.7
C-C	COC(=O)CO[C]=O + CS(=O)(=O)[CH]O	85.6
C-S	COC(=O)COC(=O)C(O)[S](=O)=O + [CH3]	71.0
C-S	COC(=O)COC(=O)[CH]O + C[S](=O)=O	53.1

NC(=O)c1cc(C=O)n[nH]1:

bond	radicals formed	bond dissociation enthalpy (kcal/mol)
C-H	NC(=O)c1[c]c(C=O)n[nH]1 + [H]	121.5
N-H	[NH]C(=O)c1cc(C=O)n[nH]1 + [H]	113.3
N-H	NC(=O)C1=CC(C=O)=N[N]1 + [H]	110.7
C-C	N[C]=O + O=Cc1c[c][nH]n1	109.8
C-C	NC(=O)c1c[c]n[nH]1 + [CH]=O	104.4
C-N	[NH2] + O=[C]c1cc(C=O)n[nH]1	102.2
C-H	NC(=O)c1cc([C]=O)n[nH]1 + [H]	92.5

CC(=O)NC(C)OC(C)=O:

bond	radicals formed	bond dissociation enthalpy (kcal/mol)
N-H	CC(=O)[N]C(C)OC(C)=O + [H]	108.6
C-H	[CH2]C(NC(C)=O)OC(C)=O + [H]	103.2
C-O	CC(=O)NC(C)[O] + C[C]=O	99.2
C-H	C[C](NC(C)=O)OC(C)=O + [H]	98.8
C-H	[CH2]C(=O)OC(C)NC(C)=O + [H]	98.5
C-H	[CH2]C(=O)NC(C)OC(C)=O + [H]	98.4
C-N	CC([NH])=O + C[CH]OC(C)=O	97.3
C-N	C[C]=O + CC(=O)OC(C)[NH]	96.5
C-C	CC(=O)NC(C)O[C]=O + [CH3]	93.7
C-C	[CH3] + CC(=O)OC(C)N[C]=O	89.0
C-C	CC(=O)N[CH]OC(C)=O + [CH3]	88.9
C-O	C[CH]NC(C)=O + CC([O])=O	86.3

C[N+](C)([O-])CCOc1ccccc1:

bond	radicals formed	bond dissociation enthalpy (kcal/mol)
C-H	C[N+](C)([O-])CCOc1cc[c]cc1 + [H]	113.7
C-H	C[N+](C)([O-])CCOc1[c]cccc1 + [H]	112.9
C-H	C[N+](C)([O-])CCOc1c[c]ccc1 + [H]	112.5
C-H	[CH2][N+](C)([O-])CCOc1ccccc1 + [H]	101.9
C-H	C[N+](C)([O-])[CH]COc1ccccc1 + [H]	100.9
C-O	C[N+](C)([O-])CC[O] + [c]1ccccc1	100.4
C-H	C[N+](C)([O-])C[CH]Oc1ccccc1 + [H]	95.8
C-C	[CH2][N+](C)(C)[O-] + [CH2]Oc1ccccc1	89.5
C-O	[CH2]C[N+](C)(C)[O-] + [O]c1ccccc1	67.5

O=C(O)CC(=O)OC[N+](=O)[O-]:

bond	radicals formed	bond dissociation enthalpy (kcal/mol)
O-H	[O]C(=O)CC(=O)OC[N+](=O)[O-] + [H]	111.5
C-O	O=[C]CC(=O)OC[N+](=O)[O-] + [OH]	109.6
C-H	O=C(O)CC(=O)O[CH][N+](=O)[O-] + [H]	99.4
C-O	O=[C]CC(=O)O + [O]C[N+](=O)[O-]	99.1
C-H	O=C(O)[CH]C(=O)OC[N+](=O)[O-] + [H]	94.8
C-C	[CH2]C(=O)O + O=[C]OC[N+](=O)[O-]	90.3
C-O	[O]C(=O)CC(=O)O + [CH2][N+](=O)[O-]	88.9
C-C	O=[C]O + [CH2]C(=O)OC[N+](=O)[O-]	85.9
C-N	[CH2]OC(=O)CC(=O)O + O=[N+][O-]	59.0

CN(CCC(=O)n1cc(CC(O)OC(F)(F)F)cn1)CB(O)O:

bond	radicals formed	bond dissociation enthalpy (kcal/mol)
B-O	CN(C[B]O)CCC(=O)n1cc(CC(O)OC(F)(F)F)cn1 + [OH]	153.8
C-F	CN(CCC(=O)n1cc(CC(O)O[C](F)F)cn1)CB(O)O + [F]	128.4
C-H	CN(CCC(=O)n1[c]c(CC(O)OC(F)(F)F)cn1)CB(O)O + [H]	121.1
C-H	CN(CCC(=O)n1cc(CC(O)OC(F)(F)F)[c]n1)CB(O)O + [H]	117.5
C-C	CN(CCC(=O)n1c[c]cn1)CB(O)O + [CH2]C(O)OC(F)(F)F	114.5
O-H	CN(CCC(=O)n1cc(CC([O])OC(F)(F)F)cn1)CB(O)O + [H]	109.5
O-H	CN(CCC(=O)n1cc(CC(O)OC(F)(F)F)cn1)CB([O])O + [H]	106.4
C-O	CN(CCC(=O)n1cc(C[CH]OC(F)(F)F)cn1)CB(O)O + [OH]	103.9
C-O	CN(CCC(=O)n1cc(C[CH]O)cn1)CB(O)O + [O]C(F)(F)F	103.8
C-O	CN(CCC(=O)n1cc(CC([O])O)cn1)CB(O)O + F[C](F)F	103.5
C-N	CN(CC[C]=O)CB(O)O + OC(CC1=C[N]N=C1)OC(F)(F)F	100.9
C-H	CN(C[CH]C(=O)n1cc(CC(O)OC(F)(F)F)cn1)CB(O)O + [H]	98.1
C-H	CN(CCC(=O)n1cc(C[C](O)OC(F)(F)F)cn1)CB(O)O + [H]	97.9
C-B	[CH2]N(C)CCC(=O)n1cc(CC(O)OC(F)(F)F)cn1 + O[B]O	97.2
C-H	CN([CH]CC(=O)n1cc(CC(O)OC(F)(F)F)cn1)CB(O)O + [H]	95.2
C-C	[CH2]CN(C)CB(O)O + O=[C]n1cc(CC(O)OC(F)(F)F)cn1	94.1
C-H	CN(CCC(=O)n1cc([CH]C(O)OC(F)(F)F)cn1)CB(O)O + [H]	94.0
C-H	[CH2]N(CCC(=O)n1cc(CC(O)OC(F)(F)F)cn1)CB(O)O + [H]	92.6
C-C	[CH2]c1cnn(C(=O)CCN(C)CB(O)O)c1 + O[CH]OC(F)(F)F	82.9
C-H	CN([CH]B(O)O)CCC(=O)n1cc(CC(O)OC(F)(F)F)cn1 + [H]	81.7
C-N	C[N]CB(O)O + [CH2]CC(=O)n1cc(CC(O)OC(F)(F)F)cn1	79.7
C-C	[CH2]N(C)CB(O)O + [CH2]C(=O)n1cc(CC(O)OC(F)(F)F)cn1	78.3
C-N	C[N]CCC(=O)n1cc(CC(O)OC(F)(F)F)cn1 + [CH2]B(O)O	77.2
C-N	[CH3] + O=C(CC[N]CB(O)O)n1cc(CC(O)OC(F)(F)F)cn1	77.1

COc1cccc(C(=O)CO)c1:

bond	radicals formed	bond dissociation enthalpy (kcal/mol)
C-H	COc1[c]ccc(C(=O)CO)c1 + [H]	113.5
C-H	COc1cc[c]c(C(=O)CO)c1 + [H]	113.1
C-H	COc1c[c]cc(C(=O)CO)c1 + [H]	113.1
C-H	COc1[c]c(C(=O)CO)ccc1 + [H]	112.8
O-H	COc1cccc(C(=O)C[O])c1 + [H]	109.6
C-O	C[O] + O=C(CO)c1c[c]ccc1	102.8
C-C	COc1c[c]ccc1 + O=[C]CO	101.4
C-H	[CH2]Oc1cccc(C(=O)CO)c1 + [H]	98.3
C-O	[CH2]C(=O)c1cccc(OC)c1 + [OH]	90.5
C-C	COc1cccc([C]=O)c1 + [CH2]O	83.2
C-H	COc1cccc(C(=O)[CH]O)c1 + [H]	80.6
C-O	[CH3] + [O]c1cccc(C(=O)CO)c1	67.3

C=CNC(=S)NC(C)C:

bond	radicals formed	bond dissociation enthalpy (kcal/mol)
C-H	[CH]=CNC(=S)NC(C)C + [H]	110.5
C-H	C=[C]NC(=S)NC(C)C + [H]	105.1
C-H	[CH2]C(C)NC(=S)NC=C + [H]	101.9
N-H	C=CNC(=S)[N]C(C)C + [H]	96.0
C-N	[CH]=C + CC(C)NC([NH])=S	93.7
C-H	C=CNC(=S)N[C](C)C + [H]	93.0
C-N	C=CN[C]=S + CC(C)[NH]	91.3
N-H	C=C[N]C(=S)NC(C)C + [H]	86.8
C-C	C=CNC(=S)N[CH]C + [CH3]	82.2
C-N	C=CNC([NH])=S + C[CH]C	79.9
C-N	C=C[NH] + CC(C)N[C]=S	75.5